Bond dissociation enthalpy by substituent, calculated (isolated molecules, 298.15 K, from a machine-learned potential, ±1.8 kJ/mol)

| substituent | molecule | product | bond dissociation enthalpy (kJ/mol) |
| --- | --- | --- | --- |
| vinyl | C=CCCCN(C)C | [CH2]C=C + [CH2]CN(C)C | 312.4 |
| phenyl | CN(C)CCCc1ccccc1 | [CH2]CN(C)C + [CH2]c1ccccc1 | 326.9 |
| 4-nitrophenyl | CN(C)CCCc1ccc([N+](=O)[O-])cc1 | [CH2]CN(C)C + [CH2]c1ccc([N+](=O)[O-])cc1 | 327.5 |
| ethynyl | C#CCCCN(C)C | C#C[CH2] + [CH2]CN(C)C | 329.5 |
| dimethylamino | CN(C)CCCN(C)C | [CH2]N(C)C + [CH2]CN(C)C | 337.6 |
| methylthio | CSCCCN(C)C | [CH2]SC + [CH2]CN(C)C | 341.9 |
| amino | CN(C)CCCN | [CH2]CN(C)C + [CH2]N | 346.1 |
| formyl | CN(C)CCCC=O | [CH2]CN(C)C + [CH2]C=O | 348.3 |
| mercapto | CN(C)CCCS | [CH2]CN(C)C + [CH2]S | 351.5 |
| cyano | CN(C)CCCC#N | [CH2]CN(C)C + [CH2]C#N | 352.1 |
| acetamido | CC(=O)NCCCN(C)C | [CH2]NC(C)=O + [CH2]CN(C)C | 355.9 |
| acetyl | CC(=O)CCCN(C)C | [CH2]C(C)=O + [CH2]CN(C)C | 357.4 |
| azidocarbonyl | CN(C)CCCC(=O)N=[N+]=[N-] | [CH2]CN(C)C + [CH2]C(=O)N=[N+]=[N-] | 359.6 |
| cyclopropyl | CN(C)CCCC1CC1 | [CH2]CN(C)C + [CH2]C1CC1 | 361.7 |
| methoxy | COCCCN(C)C | [CH2]OC + [CH2]CN(C)C | 362.1 |
| methoxycarbonyl | COC(=O)CCCN(C)C | [CH2]C(=O)OC + [CH2]CN(C)C | 364.2 |
| carboxy | CN(C)CCCC(=O)O | [CH2]CN(C)C + [CH2]C(=O)O | 364.4 |
| methyl | CCCCN(C)C | [CH2]C + [CH2]CN(C)C | 368.7 |
| carbamoyl | CN(C)CCCC(N)=O | [CH2]CN(C)C + [CH2]C(N)=O | 369.9 |
| ethyl | CCCCCN(C)C | [CH2]CC + [CH2]CN(C)C | 370.2 |
| tert-butyl | CN(C)CCCC(C)(C)C | [CH2]CN(C)C + [CH2]C(C)(C)C | 370.3 |
| isopropyl | CC(C)CCCN(C)C | [CH2]C(C)C + [CH2]CN(C)C | 370.4 |
| chloro | CN(C)CCCCl | [CH2]CN(C)C + [CH2]Cl | 372.3 |
| H | CCCN(C)C | [CH3] + [CH2]CN(C)C | 372.6 |
| aminomethyl | CN(C)CCCCN | [CH2]CN(C)C + [CH2]CN | 372.7 |
| allyl | C=CCCCCN(C)C | [CH2]CC=C + [CH2]CN(C)C | 373.0 |
| hydroxy | CN(C)CCCO | [CH2]CN(C)C + [CH2]O | 374.4 |
| benzyl | CN(C)CCCCc1ccccc1 | [CH2]CN(C)C + [CH2]Cc1ccccc1 | 375.8 |
| acetoxy | CC(=O)OCCCN(C)C | [CH2]OC(C)=O + [CH2]CN(C)C | 375.9 |
| dimethylphosphoryl | CN(C)CCCP(C)(C)=O | [CH2]CN(C)C + [CH2]P(C)(C)=O | 376.3 |
| methoxymethyl | COCCCCN(C)C | [CH2]COC + [CH2]CN(C)C | 376.6 |
| bromo | CN(C)CCCBr | [CH2]CN(C)C + [CH2]Br | 377.8 |
| fluoromethyl | CN(C)CCCCF | [CH2]CN(C)C + [CH2]CF | 377.8 |
| nitro | CN(C)CCC[N+](=O)[O-] | [CH2]CN(C)C + [CH2][N+](=O)[O-] | 381.8 |
| fluoro | CN(C)CCCF | [CH2]CN(C)C + [CH2]F | 384.6 |
| hydroxymethyl | CN(C)CCCCO | [CH2]CN(C)C + [CH2]CO | 387.4 |
| trifluoromethyl | CN(C)CCCC(F)(F)F | [CH2]CN(C)C + [CH2]C(F)(F)F | 391.2 |
| methylsulfonyl | CN(C)CCCS(C)(=O)=O | [CH2]CN(C)C + [CH2]S(C)(=O)=O | 391.7 |
| phosphonooxy | CN(C)CCCOP(=O)(O)O | [CH2]CN(C)C + [CH2]OP(=O)(O)O | 412.9 |